Conformers (computed, gas phase, atoms numbered as in the SMILES, hydrogens last, machine-learned potential, ±0.1 kcal/mol)

**COC1(N)CN(CNC(C)=O)C1**

conformer	shape	ΔE (kcal/mol)
1	C1-O2-C3-N4 65°; O2-C3-N4-H16 -175°; C5-N6-C7-N8 178°; N6-C7-N8-C9 -98°; C7-N8-C9-C10 176°	0.00
2	C1-O2-C3-N4 63°; O2-C3-N4-H16 -175°; C5-N6-C7-N8 -73°; N6-C7-N8-C9 99°; C7-N8-C9-C10 -175°	0.36
3	C1-O2-C3-N4 65°; O2-C3-N4-H16 -68°; C5-N6-C7-N8 51°; N6-C7-N8-C9 -165°; C7-N8-C9-C10 176°; hydrogen bond N8-H···N4 2.14 Å	1.11
4	C1-O2-C3-N4 173°; O2-C3-N4-H16 58°; C5-N6-C7-N8 54°; N6-C7-N8-C9 179°; C7-N8-C9-C10 -178°; hydrogen bond N8-H···N4 2.15 Å	1.50
5	C1-O2-C3-N4 173°; O2-C3-N4-H16 -58°; C5-N6-C7-N8 -51°; N6-C7-N8-C9 166°; C7-N8-C9-C10 -176°; hydrogen bond N8-H···N4 2.15 Å	1.52

**CC(=O)/C=C/CC(C)(C)C**

conformer	shape	ΔE (kcal/mol)
1	C1-C2-C4-C5 0°; C4-C5-C6-C7 115°; C5-C6-C7-C8 60°	0.00
2	C1-C2-C4-C5 179°; C4-C5-C6-C7 113°; C5-C6-C7-C8 58°	0.48
3	C1-C2-C4-C5 0°; C4-C5-C6-C7 0°; C5-C6-C7-C8 -63°	3.40
4	C1-C2-C4-C5 180°; C4-C5-C6-C7 0°; C5-C6-C7-C8 63°	3.77

**CC#CC/N=C\C(C)(C)C**

conformer	shape	ΔE (kcal/mol)
1	C3-C4-N5-C6 73°; N5-C6-C7-C8 146°	0.00
2	C3-C4-N5-C6 -74°; N5-C6-C7-C8 -145°	0.04
3	C3-C4-N5-C6 -103°; N5-C6-C7-C8 54°	0.06
4	C3-C4-N5-C6 101°; N5-C6-C7-C8 73°	0.07

**CSc1cccc(C(=O)OCCN)c1**

conformer	shape	ΔE (kcal/mol)
1	C1-S2-C3-C4 179°; C6-C7-C8-O9 178°; C7-C8-O10-C11 -179°; C8-O10-C11-C12 178°; O10-C11-C12-N13 -65°	0.00
2	C1-S2-C3-C4 178°; C6-C7-C8-O9 176°; C7-C8-O10-C11 180°; C8-O10-C11-C12 173°; O10-C11-C12-N13 -63°	0.06
3	C1-S2-C3-C4 -180°; C6-C7-C8-O9 5°; C7-C8-O10-C11 180°; C8-O10-C11-C12 -172°; O10-C11-C12-N13 63°	0.32
4	C1-S2-C3-C4 -176°; C6-C7-C8-O9 1°; C7-C8-O10-C11 180°; C8-O10-C11-C12 -177°; O10-C11-C12-N13 -65°	0.39
5	C1-S2-C3-C4 0°; C6-C7-C8-O9 4°; C7-C8-O10-C11 180°; C8-O10-C11-C12 -175°; O10-C11-C12-N13 65°	0.50

**C#C[C@@H]1CC[C@@H]2CN(C#N)[C@@H]2C1**

conformer	shape	ΔE (kcal/mol)
1	differs in other angles	0.00
2	differs in other angles	1.39
3	differs in other angles	1.55
4	differs in other angles	2.07
5	differs in other angles	2.37

**C#C[C@@H]1CC[C@@H]2CN(C#N)[C@H]2C1**

conformer	shape	ΔE (kcal/mol)
1	C2 on C3 axial; C7 on C6 equatorial; N8 on C11 equatorial	0.00
2	differs in other angles	4.06
3	differs in other angles	6.55